Isomers of C8H7N7, computed (isolated molecules, 298.15 K, ±1 kJ/mol)

isomer	enthalpy above the lowest of these (kJ/mol)
Nc1cnnc(/C=N/c2cncnn2)c1	0.0
Nc1cnnc(/C=N\c2cncnn2)c1	24.5